Enthalpies of isomers, calculated (gas phase, 298.15 K, from a machine-learned potential, ±0.3 kcal/mol)

C14H11N5O3:

| isomer | ΔH relative to the lowest isomer listed (kcal/mol) |
| --- | --- |
| C#Cc1nnc(C(=O)O)c(/C(=C/c2ccc(N)cc2)NO)n1 | 0.0 |
| C#Cc1nnc(C(=O)O)c(/C(=C\c2ccc(N)cc2)NO)n1 | 2.7 |

C5H13NO2S:

| isomer | ΔH relative to the lowest isomer listed (kcal/mol) |
| --- | --- |
| CCCNS(=O)(=O)CC | 0.0 |
| CCCS(=O)(=O)NCC | 0.4 |
| C[C@@H](N)CCS(C)(=O)=O | 1.1 |
| CC[C@@](N)(O)C[S@](C)=O | 7.0 |
| COCC[C@@](N)(O)SC | 9.2 |
| CN(C)[C@@H](O)[C@@H](O)CS | 9.3 |
| COC[C@@H](N)C[S@](C)=O | 27.7 |
| COC[C@@H](CN)[S@@](C)=O | 30.1 |

C7H12BrNO2:

| isomer | ΔH relative to the lowest isomer listed (kcal/mol) |
| --- | --- |
| CC(=O)NCC[C@@H](Br)[C@@H]1CO1 | 0.0 |
| CC(=O)NCC[C@@H](Br)[C@H]1CO1 | 1.1 |